Reaction enthalpies from bond strengths, computed (gas phase, 298.15 K, bond dissociation enthalpies in kJ/mol, from a machine-learned potential, ±2 kJ/mol)

O=C(F)CC1CC1 + O (water) -> OCC1CC1 (hydroxymethylcyclopropane) + O=CF
Broken: C-C in O=C(F)CC1CC1 392.6, O-H in O (water) 496.4
Formed: C-O in OCC1CC1 (hydroxymethylcyclopropane) 384.6, C-H in O=CF 423.3
ΔH = 889.0 - 807.9 = 81.1 kJ/mol

C=CCOC(=O)NCC + BrBr (bromine) -> CBr (bromomethane) + C=CCOC(=O)NCBr
Broken: C-C in C=CCOC(=O)NCC 351.6, Br-Br in BrBr (bromine) 192.5
Formed: C-Br in CBr (bromomethane) 293.5, C-Br in C=CCOC(=O)NCBr 269.5
ΔH = 544.1 - 563.0 = -18.9 kJ/mol

CC(C)CCCCC=[N+]=[N-] + N (ammonia) -> CN (methylamine) + CCCCCCC=[N+]=[N-]
Broken: C-C in CC(C)CCCCC=[N+]=[N-] 369.4, N-H in N (ammonia) 448.6
Formed: C-N in CN (methylamine) 352.4, C-H in CCCCCCC=[N+]=[N-] 413.8
ΔH = 818.0 - 766.2 = 51.8 kJ/mol

C=Cc1cscc1Cl + O (water) -> C=Cc1cscc1O + Cl (hydrogen chloride)
Broken: C-Cl in C=Cc1cscc1Cl 405.1, O-H in O (water) 496.4
Formed: C-O in C=Cc1cscc1O 461.7, Cl-H in Cl (hydrogen chloride) 431.1
ΔH = 901.5 - 892.8 = 8.7 kJ/mol